**Reaction enthalpies from bond strengths (computed, gas phase, 298.15 K, bond dissociation enthalpies in kJ/mol, from a machine-learned potential, ±3 kJ/mol)**

C=CC=C(C(=O)CC(C)=O)C1CCC1 + O (water) -> CC(=O)CC(=O)O + C=CC=CC1CCC1
Broken: C-C in C=CC=C(C(=O)CC(C)=O)C1CCC1 393, O-H in O (water) 496
Formed: C-O in CC(=O)CC(=O)O 457, C-H in C=CC=CC1CCC1 454
ΔH = 889 - 911 = -22 kJ/mol

C=CC=C(C(=O)CCO)S(C)(=O)=O + CCl (chloromethane) -> CCO (ethanol) + C=CC=C(C(=O)CCl)S(C)(=O)=O
Broken: C-C in C=CC=C(C(=O)CCO)S(C)(=O)=O 346, C-Cl in CCl (chloromethane) 350
Formed: C-C in CCO (ethanol) 364, C-Cl in C=CC=C(C(=O)CCl)S(C)(=O)=O 311
ΔH = 696 - 675 = 21 kJ/mol

C=CC=C(C(=O)CCO)c1ccc(N)cc1 + Cl (hydrogen chloride) -> C=CC=C(C(=O)CCl)c1ccc(N)cc1 + CO (methanol)
Broken: C-C in C=CC=C(C(=O)CCO)c1ccc(N)cc1 348, Cl-H in Cl (hydrogen chloride) 431
Formed: C-Cl in C=CC=C(C(=O)CCl)c1ccc(N)cc1 315, C-H in CO (methanol) 402
ΔH = 779 - 717 = 62 kJ/mol

C=CC=C(C(=O)COC)[Si](C)(C)C + ClCl (chlorine) -> Cl (hydrogen chloride) + C=CC=C(C(=O)COCCl)[Si](C)(C)C
Broken: H-C in C=CC=C(C(=O)COC)[Si](C)(C)C 405, Cl-Cl in ClCl (chlorine) 242
Formed: H-Cl in Cl (hydrogen chloride) 431, C-Cl in C=CC=C(C(=O)COCCl)[Si](C)(C)C 352
ΔH = 647 - 783 = -136 kJ/mol